Geometry (calculated, gas phase, Å, at the energy minimum)

CN1[C@@H](C(=O)c2ccccc2)CO[C@@H]1N, C11H14N2O2

29
CN1[C@@H](C(=O)c2ccccc2)CO[C@@H]1N C11H14N2O2
H 0.9209 -2.8711 -4.0263
C -1.4257 -3.0776 -1.5900
H 0.4003 2.9411 -0.5607
N -0.2005 1.8600 1.1753
C 0.3577 -2.6097 -3.1419
H -0.1944 3.8943 0.8154
H -1.3328 2.9709 -0.1664
H 1.5131 -0.8401 -2.7178
C 1.0207 1.8171 1.9478
N 0.9730 2.8050 2.9719
C -0.4468 0.5273 0.6844
O 1.3564 0.7371 -0.8683
H 1.9220 1.9860 1.3507
H -1.6675 -1.6921 0.0166
C -0.0106 -0.2726 1.9138
C -0.3278 2.9736 0.2534
H 0.2021 2.6138 3.5983
C -0.7020 -3.4133 -2.7279
C 0.6919 -1.4751 -2.4183
C 0.3763 0.1037 -0.5317
H -1.5090 0.3988 0.4719
C -0.0336 -1.1270 -1.2763
H -0.9616 -4.2988 -3.2907
O 1.0861 0.4654 2.4261
H 0.3259 -1.2827 1.6853
H -2.2460 -3.7013 -1.2649
H 1.8345 2.8175 3.4986
C -1.0954 -1.9364 -0.8670
H -0.8272 -0.3140 2.6385

Rotational constants (GHz): 1.612, 0.327, 0.308

CN1[C@@H](N)OC[C@H]1C(=O)c1ccccc1, C11H14N2O2

29
CN1[C@@H](N)OC[C@H]1C(=O)c1ccccc1 C11H14N2O2
C -2.5853 -2.0668 -2.0160
C -3.4246 -1.0727 -1.5198
O -1.7732 2.1764 0.4632
H 0.5396 2.3961 1.0008
H -3.0007 -2.9067 -2.5551
H -3.5226 0.7888 -0.4411
C -1.2125 -1.9784 -1.8169
H 1.9059 2.4855 -0.8400
O 2.3615 0.4792 -0.5854
C -1.0079 1.2970 0.1160
C 1.4112 1.5144 -0.7908
N 2.9243 -1.0300 1.1525
H -0.5590 -2.7484 -2.2023
C -0.6728 -0.9045 -1.1178
C 0.7942 0.4622 2.6310
C -1.5104 0.0968 -0.6199
C -2.8894 0.0040 -0.8289
H 2.4191 -1.7538 0.6586
N 1.0038 0.3372 1.2002
H -4.4924 -1.1387 -1.6733
C 0.4731 1.4573 0.4376
H -0.2735 0.4708 2.8402
H 3.0167 1.0151 1.2955
H 0.3931 -0.8549 -0.9573
H 1.2453 -0.3903 3.1310
H 1.2321 1.3872 3.0316
H 0.9016 1.3285 -1.7337
H 3.9060 -1.0903 0.9258
C 2.3968 0.2390 0.8145

Rotational constants (GHz): 1.018, 0.436, 0.370

COc1ccc(-c2cc(S)n[nH]2)cc1, C10H10N2OS

24
COc1ccc(-c2cc(S)n[nH]2)cc1 C10H10N2OS
O 3.0971 -0.3049 2.0926
H -5.0071 1.2222 -3.6467
H 0.5567 2.2944 -0.4940
H -1.8167 2.5980 -0.6794
C 0.6747 1.3235 -0.0309
H 4.2532 -1.4825 3.2328
H -0.7854 -1.7186 0.1535
H 2.5160 1.8600 0.9426
H 3.4260 -2.3469 1.9195
H 1.1839 -2.1659 1.5365
C -1.4480 0.5552 -1.0965
C 1.9804 -0.1704 1.3338
C -2.1825 -0.2902 -1.9064
S -4.4481 0.0110 -3.5590
N -2.0397 1.7681 -1.1967
C -0.2694 0.3161 -0.2664
C 1.7823 1.0880 0.7619
C 1.0566 -1.1865 1.1028
H -1.9892 -1.3279 -2.1097
C 3.3241 -1.5719 2.6807
C -3.2012 0.5242 -2.4413
N -3.1223 1.7758 -2.0056
C -0.0591 -0.9328 0.3102
H 2.5176 -1.8379 3.3656

Rotational constants (GHz): 2.533, 0.226, 0.210

CC(=O)NCOCNC(C)=O, C6H12N2O3

23
CC(=O)NCOCNC(C)=O C6H12N2O3
H -0.2805 -3.3491 -0.1481
C -1.0934 -3.3006 -0.8704
C -1.1699 -1.9515 -1.5421
O -1.5041 -1.8119 -2.7024
C -0.8997 0.4517 -1.1961
C 0.7546 1.2120 1.5642
N -0.8754 -0.8949 -0.7259
H -1.5807 0.5183 -2.0371
H 1.4337 2.6522 0.2900
O 0.3492 0.9162 -1.6954
H -0.5625 -1.0498 0.2198
C 1.4049 0.8252 -0.7785
H 2.2904 1.1370 -1.3235
H 1.5534 2.0548 3.3354
H -0.2050 2.0496 3.2612
H -2.0283 -3.4877 -0.3433
H 1.5310 -0.1939 -0.4155
O 0.4078 0.0512 1.7263
H -1.2285 1.0974 -0.3807
N 1.2471 1.6700 0.3820
H -0.9636 -4.0635 -1.6304
C 0.6976 2.2197 2.6827
H 0.7221 3.2477 2.3278

Rotational constants (GHz): 2.075, 0.596, 0.509

NS(=O)(=O)[C@@]1(OC(F)(F)F)CCCO1, C5H8F3NO4S

22
NS(=O)(=O)[C@@]1(OC(F)(F)F)CCCO1 C5H8F3NO4S
H 1.2775 1.9328 0.1670
O -0.8025 0.1542 1.4117
S 1.6159 -0.6297 1.0611
H 0.5359 -2.1461 2.2683
H -0.4515 2.1002 -0.1543
C 0.1161 0.1014 0.3162
F -2.5292 0.7431 0.1160
O 1.9201 0.0915 2.2482
F -2.7702 0.4451 2.2355
H 1.6483 0.8024 -1.9472
F -2.4786 -1.2398 0.9436
N 1.1805 -2.1328 1.4911
C 0.6216 1.1150 -1.7743
H 0.8850 -2.6961 0.7062
C 0.4175 1.4628 -0.3026
H -1.3457 0.2585 -2.1552
H 0.3787 1.9413 -2.4375
O 2.5395 -0.7370 -0.0186
H -0.0053 -0.7759 -2.7044
C -2.1209 0.0221 1.1649
C -0.3235 -0.0608 -1.9527
O -0.3092 -0.7523 -0.6830

Rotational constants (GHz): 0.935, 0.564, 0.448

NCNNCc1ccc(/N=C/c2ccc3nccnc3c2)cc1Br, C17H17BrN6

41
NCNNCc1ccc(/N=C/c2ccc3nccnc3c2)cc1Br C17H17BrN6
C -1.0942 -1.6154 0.1286
C -2.6680 -7.6995 -0.5628
H 3.7351 6.6236 1.0867
N -0.8463 -0.6891 -0.7140
N -2.4088 -6.8321 -1.5120
C -0.9844 1.7008 -0.8490
C 0.7018 4.5189 1.1330
C -1.8051 -4.5809 -2.0675
C -0.4642 0.5711 -0.2175
N 1.6737 5.1701 0.2642
H 4.7490 4.4937 -0.6153
C -2.0558 -5.2404 0.2756
H 4.7036 5.4166 1.5737
H 0.8942 -0.1396 1.2890
H 2.6661 3.6346 -0.5987
C -1.7240 -3.9212 0.6589
C -1.4860 -3.3120 -1.6759
C 0.7935 2.0044 1.2548
H 3.7119 5.8339 -1.1218
H 1.5121 2.1252 2.0543
C -1.4429 -2.9725 -0.2956
H -1.6671 1.5813 -1.6770
N 2.8292 4.3477 0.1087
C -2.0962 -5.5739 -1.0983
Br -1.3888 4.4555 -1.2799
H -1.6992 -3.6871 1.7154
H 1.1580 4.4235 2.1169
H -0.1573 5.1842 1.2138
H -1.8436 -4.8651 -3.1093
H -2.8519 -8.1165 1.5595
H -2.9195 -8.7080 -0.8661
C -0.6274 2.9593 -0.3926
N 4.4737 6.0028 0.7813
C -2.6288 -7.3643 0.8134
C 3.9670 5.1766 -0.2836
C 0.4422 0.7298 0.8316
N -2.3290 -6.1616 1.2407
H -1.2592 -2.5412 -2.3977
C 0.2614 3.1526 0.6667
H 1.2439 5.3500 -0.6400
H -1.0687 -1.4358 1.2078

Rotational constants (GHz): 0.459, 0.057, 0.053